**Conformers (calculated, gas phase, atoms numbered as in the SMILES, hydrogens last, ±0.1 kcal/mol)**

C1C[C@@H]2CC[C@H]3CCOC[C@@H]3CS[C@H]2N1:

conformer	shape	energy above the lowest (kcal/mol)
1	C5 on C6 equatorial; C12 on C11 equatorial	0.00
2	differs in other angles	2.57
3	differs in other angles	2.82
4	differs in other angles	2.85
5	differs in other angles	4.41

C#C[C@@H](COC(C)=O)C(=O)NCCl:

conformer	shape	energy above the lowest (kcal/mol)
1	C2-C3-C4-O5 171°; C3-C4-O5-C6 70°; C4-O5-C6-C7 -172°; C2-C3-C9-O10 157°; C3-C9-N11-C12 -170°	0.00
2	C2-C3-C4-O5 69°; C3-C4-O5-C6 117°; C4-O5-C6-C7 179°; C2-C3-C9-O10 24°; C3-C9-N11-C12 172°; hydrogen bond N11-H···O8 2.04 Å	2.24

C=CC(=C)CO/C=C\C(N)=O:

conformer	shape	energy above the lowest (kcal/mol)
1	C1-C2-C3-C4 179°; C2-C3-C5-O6 -61°; C3-C5-O6-C7 -64°; C5-O6-C7-C8 179°; C7-C8-C9-N10 -1°	0.00
2	C1-C2-C3-C4 180°; C2-C3-C5-O6 -65°; C3-C5-O6-C7 178°; C5-O6-C7-C8 -167°; C7-C8-C9-N10 1°	0.10
3	C1-C2-C3-C4 179°; C2-C3-C5-O6 -174°; C3-C5-O6-C7 -167°; C5-O6-C7-C8 -164°; C7-C8-C9-N10 -1°	0.71

O=C(/C=C/c1ccncc1)OC[SiH3]:

conformer	shape	energy above the lowest (kcal/mol)
1	O1-C2-C3-C4 1°; C3-C4-C5-C6 3°; O1-C2-O11-C12 0°; C2-O11-C12-Si13 -180°	0.00
2	O1-C2-C3-C4 0°; C3-C4-C5-C6 10°; O1-C2-O11-C12 0°; C2-O11-C12-Si13 -86°	0.28
3	O1-C2-C3-C4 0°; C3-C4-C5-C6 7°; O1-C2-O11-C12 2°; C2-O11-C12-Si13 87°	0.28
4	O1-C2-C3-C4 -179°; C3-C4-C5-C6 4°; O1-C2-O11-C12 0°; C2-O11-C12-Si13 -178°	0.67
5	O1-C2-C3-C4 -177°; C3-C4-C5-C6 -167°; O1-C2-O11-C12 -1°; C2-O11-C12-Si13 -84°	1.11

COC(=O)[C@@](O)(c1nscc1OC(F)(F)F)N(C)C:

conformer	shape	energy above the lowest (kcal/mol)
1	C1-O2-C3-O4 1°; O2-C3-C5-O6 -170°; C3-C5-O6-H23 -9°; C3-C5-C7-N8 114°; C10-C11-O12-C13 62°; hydrogen bond O6-H···O4 2.00 Å	0.00
2	C1-O2-C3-O4 -1°; O2-C3-C5-O6 -54°; C3-C5-O6-H23 109°; C3-C5-C7-N8 -119°; C10-C11-O12-C13 61°; hydrogen bond O6-H···N8 2.03 Å	0.16
3	C1-O2-C3-O4 -2°; O2-C3-C5-O6 -159°; C3-C5-O6-H23 -18°; C3-C5-C7-N8 138°; C10-C11-O12-C13 1°; hydrogen bond O6-H···O4 2.04 Å	0.93
4	C1-O2-C3-O4 1°; O2-C3-C5-O6 48°; C3-C5-O6-H23 -62°; C3-C5-C7-N8 115°; C10-C11-O12-C13 64°	1.01
5	C1-O2-C3-O4 4°; O2-C3-C5-O6 -34°; C3-C5-O6-H23 33°; C3-C5-C7-N8 5°; C10-C11-O12-C13 62°	1.32

N#Cc1ccc(C/C(=N/O)C(=O)O)cc1:

conformer	shape	energy above the lowest (kcal/mol)
1	C5-C6-C7-C8 -83°; C6-C7-C8-N9 104°; C8-N9-O10-H20 178°; C7-C8-C11-O12 -12°; C8-C11-O13-H21 5°; hydrogen bond O13-H···O10 1.74 Å	0.00
2	C5-C6-C7-C8 -106°; C6-C7-C8-N9 -120°; C8-N9-O10-H20 178°; C7-C8-C11-O12 50°; C8-C11-O13-H21 178°	1.69